**Computed bond strengths (isolated molecules, 298.15 K, from a machine-learned potential, ±2 kJ/mol)**

CCCC(OC(C)=O)C(=O)NCC(N)=O:

{"bond": "C-C", "radicals_formed": "[CH2]NC(=O)C(CCC)OC(C)=O + N[C]=O", "bond_dissociation_enthalpy_kj_per_mol": 341.0}
{"bond": "C-O", "radicals_formed": "CCC[CH]C(=O)NCC(N)=O + CC([O])=O", "bond_dissociation_enthalpy_kj_per_mol": 348.8}
{"bond": "C-C", "radicals_formed": "[CH2]CC + CC(=O)O[CH]C(=O)NCC(N)=O", "bond_dissociation_enthalpy_kj_per_mol": 350.5}
{"bond": "C-H", "radicals_formed": "CCCC(OC(C)=O)C(=O)N[CH]C(N)=O + [H]", "bond_dissociation_enthalpy_kj_per_mol": 354.8}
{"bond": "C-C", "radicals_formed": "CCC[CH]OC(C)=O + NC(=O)CN[C]=O", "bond_dissociation_enthalpy_kj_per_mol": 365.7}
{"bond": "C-C", "radicals_formed": "[CH2]C + [CH2]C(OC(C)=O)C(=O)NCC(N)=O", "bond_dissociation_enthalpy_kj_per_mol": 375.4}
{"bond": "C-C", "radicals_formed": "[CH3] + [CH2]CC(OC(C)=O)C(=O)NCC(N)=O", "bond_dissociation_enthalpy_kj_per_mol": 375.5}
{"bond": "C-N", "radicals_formed": "CCCC(OC(C)=O)C([NH])=O + [CH2]C(N)=O", "bond_dissociation_enthalpy_kj_per_mol": 397.4}
{"bond": "C-C", "radicals_formed": "CCCC(O[C]=O)C(=O)NCC(N)=O + [CH3]", "bond_dissociation_enthalpy_kj_per_mol": 397.6}
{"bond": "C-H", "radicals_formed": "CCC[C](OC(C)=O)C(=O)NCC(N)=O + [H]", "bond_dissociation_enthalpy_kj_per_mol": 400.2}
{"bond": "C-N", "radicals_formed": "CCCC([C]=O)OC(C)=O + [NH]CC(N)=O", "bond_dissociation_enthalpy_kj_per_mol": 408.1}
{"bond": "C-O", "radicals_formed": "CCCC([O])C(=O)NCC(N)=O + C[C]=O", "bond_dissociation_enthalpy_kj_per_mol": 409.8}
{"bond": "C-H", "radicals_formed": "[CH2]C(=O)OC(CCC)C(=O)NCC(N)=O + [H]", "bond_dissociation_enthalpy_kj_per_mol": 410.1}
{"bond": "C-H", "radicals_formed": "C[CH]CC(OC(C)=O)C(=O)NCC(N)=O + [H]", "bond_dissociation_enthalpy_kj_per_mol": 413.3}
{"bond": "C-H", "radicals_formed": "CC[CH]C(OC(C)=O)C(=O)NCC(N)=O + [H]", "bond_dissociation_enthalpy_kj_per_mol": 420.4}
{"bond": "C-H", "radicals_formed": "[CH2]CCC(OC(C)=O)C(=O)NCC(N)=O + [H]", "bond_dissociation_enthalpy_kj_per_mol": 422.3}
{"bond": "C-N", "radicals_formed": "CCCC(OC(C)=O)C(=O)NC[C]=O + [NH2]", "bond_dissociation_enthalpy_kj_per_mol": 425.6}
{"bond": "N-H", "radicals_formed": "CCCC(OC(C)=O)C(=O)[N]CC(N)=O + [H]", "bond_dissociation_enthalpy_kj_per_mol": 454.6}
{"bond": "N-H", "radicals_formed": "CCCC(OC(C)=O)C(=O)NCC([NH])=O + [H]", "bond_dissociation_enthalpy_kj_per_mol": 477.6}

C=CCC(CC#N)=NO:

{"bond": "N-O", "radicals_formed": "C=CCC(=[N])CC#N + [OH]", "bond_dissociation_enthalpy_kj_per_mol": 263.1}
{"bond": "C-H", "radicals_formed": "C=CCC([CH]C#N)=NO + [H]", "bond_dissociation_enthalpy_kj_per_mol": 347.4}
{"bond": "C-H", "radicals_formed": "C=C[CH]C(CC#N)=NO + [H]", "bond_dissociation_enthalpy_kj_per_mol": 355.7}
{"bond": "C-C", "radicals_formed": "[CH2]C=C + N#CC[C]=NO", "bond_dissociation_enthalpy_kj_per_mol": 357.9}
{"bond": "O-H", "radicals_formed": "C=CCC(CC#N)=N[O] + [H]", "bond_dissociation_enthalpy_kj_per_mol": 360.2}
{"bond": "C-C", "radicals_formed": "[CH]=C + [CH2]C(CC#N)=NO", "bond_dissociation_enthalpy_kj_per_mol": 364.5}
{"bond": "C-C", "radicals_formed": "C=CC[C]=NO + [CH2]C#N", "bond_dissociation_enthalpy_kj_per_mol": 374.3}
{"bond": "C-C", "radicals_formed": "[CH2]C(CC=C)=NO + [C]#N", "bond_dissociation_enthalpy_kj_per_mol": 448.0}
{"bond": "C-H", "radicals_formed": "C=[C]CC(CC#N)=NO + [H]", "bond_dissociation_enthalpy_kj_per_mol": 454.8}
{"bond": "C-H", "radicals_formed": "[CH]=CCC(CC#N)=NO + [H]", "bond_dissociation_enthalpy_kj_per_mol": 468.2}

CC(=O)NCOCOCB(O)O:

{"bond": "C-O", "radicals_formed": "CC(=O)NCOC[O] + [CH2]B(O)O", "bond_dissociation_enthalpy_kj_per_mol": 328.3}
{"bond": "C-O", "radicals_formed": "[CH2]NC(C)=O + [O]COCB(O)O", "bond_dissociation_enthalpy_kj_per_mol": 335.8}
{"bond": "C-O", "radicals_formed": "[CH2]OCNC(C)=O + [O]CB(O)O", "bond_dissociation_enthalpy_kj_per_mol": 362.5}
{"bond": "C-C", "radicals_formed": "[CH3] + O=[C]NCOCOCB(O)O", "bond_dissociation_enthalpy_kj_per_mol": 362.9}
{"bond": "C-O", "radicals_formed": "CC(=O)NC[O] + [CH2]OCB(O)O", "bond_dissociation_enthalpy_kj_per_mol": 366.7}
{"bond": "C-H", "radicals_formed": "CC(=O)NCOCO[CH]B(O)O + [H]", "bond_dissociation_enthalpy_kj_per_mol": 368.2}
{"bond": "C-N", "radicals_formed": "C[C]=O + [NH]COCOCB(O)O", "bond_dissociation_enthalpy_kj_per_mol": 396.2}
{"bond": "C-N", "radicals_formed": "CC([NH])=O + [CH2]OCOCB(O)O", "bond_dissociation_enthalpy_kj_per_mol": 396.3}
{"bond": "C-H", "radicals_formed": "CC(=O)N[CH]OCOCB(O)O + [H]", "bond_dissociation_enthalpy_kj_per_mol": 402.1}
{"bond": "C-H", "radicals_formed": "CC(=O)NCO[CH]OCB(O)O + [H]", "bond_dissociation_enthalpy_kj_per_mol": 402.2}
{"bond": "C-H", "radicals_formed": "[CH2]C(=O)NCOCOCB(O)O + [H]", "bond_dissociation_enthalpy_kj_per_mol": 406.8}
{"bond": "C-B", "radicals_formed": "[CH2]OCOCNC(C)=O + O[B]O", "bond_dissociation_enthalpy_kj_per_mol": 421.2}
{"bond": "N-H", "radicals_formed": "CC(=O)[N]COCOCB(O)O + [H]", "bond_dissociation_enthalpy_kj_per_mol": 456.2}
{"bond": "O-H", "radicals_formed": "CC(=O)NCOCOCB([O])O + [H]", "bond_dissociation_enthalpy_kj_per_mol": 471.2}
{"bond": "B-O", "radicals_formed": "CC(=O)NCOCOC[B]O + [OH]", "bond_dissociation_enthalpy_kj_per_mol": 621.4}

CC(=O)CC(C)=S:

{"bond": "C-C", "radicals_formed": "C[C]=O + [CH2]C(C)=S", "bond_dissociation_enthalpy_kj_per_mol": 274.0}
{"bond": "C-C", "radicals_formed": "[CH2]C(C)=O + C[C]=S", "bond_dissociation_enthalpy_kj_per_mol": 327.2}
{"bond": "C-H", "radicals_formed": "CC(=O)[CH]C(C)=S + [H]", "bond_dissociation_enthalpy_kj_per_mol": 344.1}
{"bond": "C-C", "radicals_formed": "[CH3] + CC(=S)C[C]=O", "bond_dissociation_enthalpy_kj_per_mol": 354.9}
{"bond": "C-H", "radicals_formed": "[CH2]C(=S)CC(C)=O + [H]", "bond_dissociation_enthalpy_kj_per_mol": 355.1}
{"bond": "C-C", "radicals_formed": "CC(=O)C[C]=S + [CH3]", "bond_dissociation_enthalpy_kj_per_mol": 358.8}
{"bond": "C-H", "radicals_formed": "[CH2]C(=O)CC(C)=S + [H]", "bond_dissociation_enthalpy_kj_per_mol": 402.5}